Electron affinities of radicals, computed (gas phase, 298.15 K, ±2 kJ/mol):

radical	anion	electron affinity (kJ/mol)
[CH2]C(=O)CNC(=O)c1cccc(C#N)c1	[CH2-]C(=O)CNC(=O)c1cccc(C#N)c1	261
CC(=O)C[N]C(=O)c1cccc(C#N)c1	CC(=O)C[N-]C(=O)c1cccc(C#N)c1	357
CSC[N]C(=O)c1ccccc1	CSC[N-]C(=O)c1ccccc1	303
CN(C)c1nc(C[NH])c[nH]1	CN(C)c1nc(C[NH-])c[nH]1	68
CN(C)C1=NC(CN)=C[N]1	CN(C)c1nc(CN)c[n-]1	186
CC#CC1[N]C(=O)C1Cl	CC#CC1[N-]C(=O)C1Cl	329
CC#CC1NC(=O)[C]1Cl	CC#CC1NC(=O)[C-]1Cl	204